## Geometry and vibrations, calculated (gas phase, Å, at the energy minimum)

### N#CN1C[C@@H](N)C[C@@H](O[C@](N)(CO)[N+](=O)[O-])C1, C8H15N5O4

Vibrational wavenumbers, cm⁻¹: 12, 35, 48, 65, 96, 128, 145, 165, 182, 186, 224, 234, 263, 316, 322, 350, 375, 378, 394, 417, 439, 449, 461, 484, 511, 527, 545, 614, 620, 706, 750, 842, 848, 854, 872, 882, 903, 924, 960, 990, 1036, 1041, 1054, 1108, 1112, 1124, 1132, 1152, 1164, 1216, 1219, 1228, 1263, 1286, 1301, 1314, 1325, 1334, 1361, 1375, 1392, 1400, 1411, 1427, 1429, 1435, 1438, 1493, 1495, 1501, 1514, 1614, 1650, 1663, 2278, 2981, 3010, 3015, 3041, 3075, 3081, 3098, 3110, 3119, 3134, 3504, 3516, 3590, 3612, 3813
Zero-point energy: 163.7 kcal/mol
Entropy at 298.15 K (vibrations below 60 cm^-1 counted as 60): 550.3 J/(mol K)
Rotational constants (GHz): 0.749, 0.260, 0.217

32
N#CN1C[C@@H](N)C[C@@H](O[C@](N)(CO)[N+](=O)[O-])C1 C8H15N5O4
N 1.134 2.691 3.840
C 0.728 2.328 2.814
N 0.222 1.891 1.652
C -0.191 2.928 0.702
C -1.148 2.318 -0.309
N -1.474 3.334 -1.301
C -0.478 1.137 -0.997
C 0.014 0.120 0.015
O 0.780 -0.880 -0.667
C 0.305 -2.183 -0.574
N -1.036 -2.316 -0.981
C 0.536 -2.798 0.799
O 0.125 -4.145 0.845
N 1.255 -2.896 -1.593
O 2.128 -3.633 -1.156
O 1.041 -2.678 -2.769
C 0.932 0.769 1.037
H -0.672 3.728 1.262
H 0.672 3.344 0.171
H -2.024 1.951 0.242
H -2.009 2.930 -2.058
H -2.046 4.063 -0.894
H 0.374 1.500 -1.579
H -1.172 0.652 -1.686
H -0.837 -0.339 0.518
H -1.400 -3.221 -0.713
H -1.127 -2.176 -1.979
H 1.582 -2.671 1.068
H -0.086 -2.251 1.506
H 0.823 -4.663 0.433
H 1.846 1.104 0.535
H 1.204 0.060 1.817

### N#CN1C[C@@H](N)C[C@H](O[C@@](N)(CO)[N+](=O)[O-])C1, C8H15N5O4

Vibrational wavenumbers, cm⁻¹: 43, 46, 72, 90, 110, 112, 167, 173, 213, 216, 249, 273, 296, 313, 330, 340, 358, 364, 402, 420, 449, 460, 488, 542, 565, 608, 635, 642, 699, 723, 747, 804, 830, 841, 865, 879, 912, 944, 949, 973, 979, 1025, 1061, 1072, 1110, 1116, 1127, 1156, 1179, 1194, 1206, 1237, 1248, 1286, 1304, 1327, 1340, 1347, 1367, 1376, 1382, 1388, 1398, 1404, 1409, 1433, 1436, 1480, 1485, 1498, 1502, 1607, 1659, 1661, 2264, 3020, 3033, 3051, 3062, 3063, 3085, 3112, 3125, 3127, 3153, 3481, 3494, 3572, 3586, 3677
Zero-point energy: 164.2 kcal/mol
Entropy at 298.15 K (vibrations below 60 cm^-1 counted as 60): 533.8 J/(mol K)
Rotational constants (GHz): 0.705, 0.389, 0.304

32
N#CN1C[C@@H](N)C[C@H](O[C@@](N)(CO)[N+](=O)[O-])C1 C8H15N5O4
N -2.003 -1.291 -1.960
C -2.068 -0.634 -1.002
N -2.186 0.092 0.112
C -2.224 1.550 -0.073
C -0.829 2.145 -0.269
N -0.828 3.596 -0.356
C 0.086 1.707 0.869
C 0.088 0.196 1.044
O 0.620 -0.356 -0.169
C 1.462 -1.434 -0.076
N 1.023 -2.435 0.848
C 1.682 -1.938 -1.509
O 0.591 -2.722 -1.908
N 2.846 -0.944 0.442
O 3.636 -1.811 0.787
O 3.067 0.251 0.431
C -1.328 -0.331 1.227
H -2.682 1.972 0.825
H -2.872 1.771 -0.921
H -0.422 1.757 -1.205
H -1.372 3.918 -1.146
H -1.230 4.007 0.477
H -0.263 2.162 1.802
H 1.099 2.055 0.682
H 0.702 -0.098 1.894
H 0.438 -3.079 0.324
H 1.829 -2.954 1.176
H 1.842 -1.076 -2.160
H 2.563 -2.576 -1.521
H -0.174 -2.157 -2.094
H -1.331 -1.415 1.285
H -1.760 0.074 2.143